# Geometry (calculated, isolated molecules, Å, at the energy minimum)

## CC(C)(C)[C@@H]1CNC[C@@]2(/C=N\O)CCC[C@@H]12, C13H24N2O

40
CC(C)(C)[C@@H]1CNC[C@@]2(/C=N\O)CCC[C@@H]12
H 0.0202 -1.2324 0.7425
C -1.5563 -0.0608 2.2116
H 0.8557 1.1273 1.5638
C 1.6221 -1.9603 -1.4969
C 2.3302 -2.1497 -0.1474
C 0.6384 -0.4964 0.2361
H 2.0760 0.5666 -1.9492
N 0.2087 1.5444 -1.6986
H -3.2781 1.3081 0.6536
H -2.4746 0.1718 2.7529
H -2.1342 1.9585 -0.5284
C 0.5746 -0.8267 -1.2870
N -1.5050 -2.2367 -1.4195
H -1.0750 3.2624 1.4574
H -1.4942 -3.7548 -0.3439
C -0.8006 -1.2230 -1.7465
H 2.2253 -0.9221 1.6713
C 0.2211 0.9202 0.6935
H 1.6873 2.1391 -0.3084
H -1.3062 -0.5811 -2.4595
C 2.0883 -0.8393 0.5928
H 1.8545 -2.9634 0.4008
H -2.3686 0.2199 -0.3904
C 0.9988 0.3974 -2.0993
H -1.7148 -1.0033 1.6892
H 0.3466 2.3056 -2.3485
C 0.6006 1.9682 -0.3587
C -1.2768 2.3812 2.0654
H 2.7669 -0.0603 0.2340
H -0.5520 2.3583 2.8814
H -2.2689 2.5075 2.5003
O -0.8533 -3.0514 -0.4676
H 3.3852 -2.3940 -0.2613
H 0.1181 2.9190 -0.1404
C -2.3095 1.1470 0.1755
H 1.1586 -2.8804 -1.8411
C -1.2250 1.0836 1.2497
H 0.8453 0.1959 -3.1617
H -0.7604 -0.2028 2.9465
H 2.3310 -1.6429 -2.2643

Rotational constants (GHz): 0.736, 0.464, 0.421

## CC(C)(C)[C@@H]1CNCC[C@@H]2CCNC[C@@H]21, C13H26N2

41
CC(C)(C)[C@@H]1CNCC[C@@H]2CCNC[C@@H]21
N -1.2997 2.3946 -0.4690
C 0.7619 -1.0828 2.5797
H 0.7589 2.8806 -0.7720
H 1.1213 -2.9281 -1.3679
C 1.1712 0.3869 -1.4218
H 2.3046 0.0461 -3.2329
H -1.3897 1.5828 2.9211
C -1.4468 1.1037 0.1980
H 1.3696 -0.9492 0.1947
H -2.5908 -0.5200 1.9703
N 0.3857 -2.4294 -1.8560
H -1.3137 3.1283 0.2247
H 0.8458 -1.9929 1.9859
H -1.8163 -1.4542 3.2408
C -0.4275 -0.2247 2.1469
H 1.7001 -0.5309 2.4952
H -0.6948 0.8472 -2.4795
H -0.3713 3.4075 -2.0090
C -0.5698 0.9082 3.1698
H 1.5306 -2.3111 -3.5886
C 0.2192 1.3462 -2.1489
H -1.1939 -1.1778 -1.4245
C 0.9839 -1.6401 -2.9261
H 0.5430 1.2362 0.9650
H 1.9306 1.0189 -0.9473
H -2.1553 1.2773 1.0054
C -0.3257 -1.5830 -0.9011
C 1.8964 -0.5380 -2.4039
H 0.7263 1.6848 -3.0554
C -1.6939 -1.0850 2.2209
H 0.1682 -1.2089 -3.5124
H -1.9520 0.4187 -0.4832
H -0.7083 -2.2295 -0.1147
H -1.6490 -1.9513 1.5651
H 2.7438 -1.0072 -1.8938
C -0.1379 2.5833 -1.3333
H 0.6406 -1.3805 3.6224
C 0.5283 -0.4554 -0.3021
H -0.7684 0.5008 4.1619
H 0.3475 1.4970 3.2233
C -0.1727 0.4309 0.7522

Rotational constants (GHz): 0.808, 0.500, 0.372

## CC(C)(C)[C@@H]1CNCC[C@H]2CCNC[C@@H]21, C13H26N2

41
CC(C)(C)[C@@H]1CNCC[C@H]2CCNC[C@@H]21
H -0.9998 -0.5398 3.2089
C -1.2717 1.5720 2.9185
H 2.6720 0.3554 0.7417
C -1.6409 0.1268 2.6256
H 0.6128 -0.4347 1.4196
H -1.5030 -2.4653 -1.1878
H 0.3464 2.7833 2.6855
H 0.2114 -1.4668 -0.6030
H 1.7618 2.0229 -1.1584
H -3.1949 -2.0773 -0.9599
H -2.6749 -0.0531 2.9289
H -1.2478 -2.2964 1.0957
H 3.7748 -0.3515 -0.4350
C -0.7214 0.0576 -1.7430
H -2.0062 2.2236 2.4185
H 2.6135 -1.3739 0.4097
C -1.4784 -0.1525 1.1354
H 1.9679 -2.2411 -1.8298
H -0.3674 -0.2903 -2.7190
H -0.4242 2.2307 0.4217
H -2.1131 0.5609 0.6033
H 3.0486 1.2911 -2.1110
H 3.1069 -1.1275 -2.5888
C -0.0216 0.1327 0.7305
H 1.2727 1.8823 0.7756
C 2.0772 -1.2382 -2.2459
C 0.2987 -0.3793 -0.6882
H -1.3204 1.7764 3.9882
N -2.0852 -0.4312 -1.4845
C 1.7617 -0.1735 -1.1871
H 1.4036 1.3198 -2.7317
H -2.8978 -1.7366 1.2623
C -2.1857 -1.7061 -0.7849
N 0.0875 1.8325 2.4615
C 2.7567 -0.3917 -0.0446
C 0.2522 1.6057 1.0276
C -1.9582 -1.5444 0.7402
H 1.4306 -1.1601 -3.1188
H -2.5838 -0.4891 -2.3595
H -0.7597 1.1487 -1.7912
C 1.9991 1.1982 -1.8267

Rotational constants (GHz): 0.781, 0.520, 0.378

## CC(C)(C)[C@@H]1CNCC[C@H]2CCNC[C@H]21, C13H26N2

41
CC(C)(C)[C@@H]1CNCC[C@H]2CCNC[C@H]21
H 3.3041 -1.9052 0.0037
C -1.5544 -0.9575 0.8503
C 3.0074 -0.5065 -1.6040
H 0.3669 1.5257 -1.8477
C -1.3354 1.5857 0.8347
C 0.8512 0.5760 -1.6307
H -3.2648 1.6983 -0.1640
N -1.6911 -2.1871 0.0804
C 2.7635 -0.9743 -0.1786
H 0.5009 -2.1596 -1.6780
H -1.4884 0.2880 -0.8588
C -0.5052 -3.0201 0.0097
H -0.9633 -1.1931 1.7370
H -2.0302 -1.9782 -0.8501
N 2.2868 0.7426 -1.8202
H 1.5109 -3.1657 -0.6669
C 1.2696 -1.1781 0.1099
H -1.1328 2.8775 -0.9039
H -0.7746 -3.9332 -0.5240
H 3.1628 -0.2182 0.5009
C -0.7447 2.8009 0.1135
H 0.4186 -0.1681 -2.3177
H -3.0915 2.7863 1.2127
H 1.0663 0.8867 0.4393
C 0.7273 -2.4015 -0.6371
H -1.3014 0.7912 2.8653
C 0.5531 0.1557 -0.1909
C -2.8556 1.7869 0.8442
H -1.0320 3.7095 0.6447
H 1.1761 -1.3846 1.1813
H -1.0614 2.5318 2.7585
H 2.6976 -1.2937 -2.3079
H -3.3731 1.0766 1.4856
H -0.2565 -3.3179 1.0325
H 0.2510 1.4401 2.3275
H 2.4712 1.0916 -2.7508
C -0.8297 1.5796 2.2790
C -0.9654 0.2535 0.1083
H 0.3429 2.7773 0.0657
H -2.5475 -0.6929 1.2089
H 4.0705 -0.3260 -1.7624

Rotational constants (GHz): 0.791, 0.508, 0.367

## CC(C)(C)[C@@H]1CNCCCC[C@@H]1C(=O)NCO, C13H26N2O2

43
CC(C)(C)[C@@H]1CNCCCC[C@@H]1C(=O)NCO
O -0.9032 -1.4199 2.4122
C -1.3396 -1.4596 -1.0984
H 1.6974 -2.0745 1.6285
H 4.0245 0.5276 0.5865
C 3.1177 0.5815 -0.0172
H 0.1681 -2.0437 0.2808
H 2.4509 -2.1155 0.0236
H -1.6404 -2.4987 -0.9498
C -2.8706 0.4235 2.4520
C -0.3804 -1.1292 0.0742
C 1.9611 -0.1081 0.7171
H -1.2356 -2.0905 -3.1390
C -0.8064 -1.2961 -2.5262
H 3.3207 0.0899 -0.9708
C 0.1257 1.3818 -0.2306
N -0.9995 1.5136 -1.1613
H -2.2517 -0.8731 -1.0211
H -1.3545 2.4554 -1.0698
C 2.3854 -1.5579 0.9609
H -0.8982 0.0073 -4.2316
H 1.6003 1.6434 1.9767
H 0.9499 0.1313 2.6329
H 3.3731 -1.5711 1.4236
H -3.6755 1.0985 2.1773
H -2.2848 0.1088 -3.1619
O -2.0401 1.1161 3.3529
H 0.2752 -1.4452 -2.5710
H 0.9337 2.0735 -0.4951
C 0.6895 -0.0365 -0.1920
C -1.1693 -0.8718 1.3464
H 2.6819 0.4427 2.6678
C 1.7744 0.5720 2.0758
H -3.2819 -0.4679 2.9243
H 2.9186 1.6344 -0.2126
H 1.0684 -0.2596 -1.1929
H -0.9822 2.1458 -3.1578
H -0.2326 1.6678 0.7581
H -1.4129 0.4617 3.6786
H -2.2273 0.5888 0.4141
N -2.1866 0.0207 1.2504
C -0.6202 1.3011 -2.5690
C -1.1946 0.0294 -3.1794
H 0.4714 1.3025 -2.6676

Rotational constants (GHz): 0.512, 0.430, 0.320

## CC(C)(C)[C@@H]1CNCO[C@H](S(N)(=O)=O)C1, C9H20N2O3S

35
CC(C)(C)[C@@H]1CNCO[C@H](S(N)(=O)=O)C1
C 0.9095 -1.4729 2.2164
H -0.2447 1.0098 2.5579
H 2.3950 1.1931 -0.5600
H 3.2493 -0.8629 0.8449
H -1.2919 -1.7427 -1.0108
C 0.8412 1.0086 2.4625
H -1.2002 -0.5014 0.9956
C -1.3897 -0.6575 -1.0874
C 1.3129 1.1424 -0.6506
O -0.8843 -0.2943 -2.3437
H 1.3525 -1.5693 3.2082
H -3.3016 -0.7618 -3.2616
H 1.2540 -2.3143 1.6124
H 3.2612 0.8500 1.2832
C 0.7614 -0.0515 0.1447
C -0.7738 0.0069 0.1328
H 1.0818 -0.9657 -0.3711
H 0.9140 2.0663 -0.2243
H 3.2550 -0.3753 2.5398
H 1.2602 0.9150 3.4652
H 1.5928 0.4841 -2.5737
H -0.4114 1.2295 -3.5446
H -3.7459 -2.0920 -2.3276
O -3.7352 -1.0125 0.0428
O -3.3446 1.0622 -1.2899
H 1.1500 1.9760 2.0654
C 2.8633 -0.1268 1.5529
H -0.1697 -1.5585 2.3343
C -0.3340 1.0369 -2.4783
N -3.7511 -1.0863 -2.4168
H -0.9521 1.7508 -1.9366
S -3.1708 -0.3405 -1.0840
N 1.0225 1.1541 -2.0774
C 1.3323 -0.1437 1.5853
H -1.1076 1.0445 0.1944

Rotational constants (GHz): 0.907, 0.348, 0.289